Calculated dissociation curves (isolated molecules, molecules kept rigid in the shapes that they have in contact, zero with the same shapes far apart, ±0.004 eV):

tetramethylammonium, C[N+](C)(C)C and tetrahydrofuran, C1CCOC1, C···O

distance (Å)  energy (eV)
2.84          -0.459
3.04          -0.571
3.24          -0.598
3.44          -0.581
3.64          -0.543
3.94          -0.474
4.24          -0.407
4.74          -0.315
5.24          -0.247
6.24          -0.163
7.24          -0.115
9.24          -0.065

C/C(O)=N/O and trimethylamine, CN(C)C, H···N

distance (Å)  energy (eV)
1.34          -0.140
1.54          -0.480
1.74          -0.552
1.94          -0.514
2.14          -0.437
2.44          -0.319
2.74          -0.225
3.24          -0.124
3.74          -0.070
4.74          -0.026
5.74          -0.011
7.74          -0.003

C=CN(C)C[SiH3] and ethylene oxide, C1CO1, Si···O

distance (Å)  energy (eV)
2.68          -0.159
2.88          -0.232
3.08          -0.249
3.28          -0.239
3.48          -0.216
3.78          -0.177
4.08          -0.140
4.58          -0.093
5.08          -0.061
6.08          -0.027
7.08          -0.013
9.08          -0.004

O=C=C[N+](=O)[O-] and ammonia, N, C···N

distance (Å)  energy (eV)
2.63          -0.112
2.83          -0.183
3.03          -0.199
3.23          -0.189
3.43          -0.168
3.73          -0.132
4.03          -0.099
4.53          -0.062
5.03          -0.039
6.03          -0.018
7.03          -0.009
9.03          -0.002

O/C=C/F and N-methylacetamide, CNC(C)=O, H···O

distance (Å)  energy (eV)
1.36          -0.214
1.56          -0.482
1.76          -0.539
1.96          -0.509
2.16          -0.448
2.46          -0.351
2.76          -0.269
3.26          -0.173
3.76          -0.114
4.76          -0.055
5.76          -0.030
7.76          -0.012

C=C[C@@H](C)Br and formaldehyde, C=O, Br···H

distance (Å)  energy (eV)
2.70          -0.089
2.90          -0.137
3.10          -0.148
3.30          -0.142
3.50          -0.128
3.80          -0.104
4.10          -0.083
4.60          -0.055
5.10          -0.037
6.10          -0.018
7.10          -0.010
9.10          -0.004